**Reaction energies, calculated (gas phase, 298.15 K, ±1 kcal/mol)**

| reaction | type | ΔH (kcal/mol) |
| --- | --- | --- |
| CN=C(Cc1ccc(F)cc1)C(C)(C)C + O[N+](=O)[O-] (nitric acid) ⇌ CN=C(Cc1ccc(F)c([N+](=O)[O-])c1)C(C)(C)C + O (water) | nitration of the aromatic ring with nitric acid | -23.5 |